**Calculated conformers (isolated molecules, atoms numbered as in the SMILES, hydrogens last, machine-learned potential, ±0.004 eV)**

CN(CC(C)(C)C)C(=O)CCF:

conformer: shape, ΔE (eV)
1: C1-N2-C3-C4 98°; N2-C3-C4-C5 -60°; C1-N2-C8-O9 169°; N2-C8-C10-C11 -179°; C8-C10-C11-F12 179°, 0.000
2: C1-N2-C3-C4 91°; N2-C3-C4-C5 -62°; C1-N2-C8-O9 172°; N2-C8-C10-C11 109°; C8-C10-C11-F12 -68°, 0.020
3: C1-N2-C3-C4 82°; N2-C3-C4-C5 -179°; C1-N2-C8-O9 -6°; N2-C8-C10-C11 179°; C8-C10-C11-F12 180°, 0.025
4: C1-N2-C3-C4 101°; N2-C3-C4-C5 -179°; C1-N2-C8-O9 164°; N2-C8-C10-C11 101°; C8-C10-C11-F12 -68°, 0.042
5: C1-N2-C3-C4 95°; N2-C3-C4-C5 61°; C1-N2-C8-O9 172°; N2-C8-C10-C11 -88°; C8-C10-C11-F12 -177°, 0.067

FC(F)/C=C/C=C/C=C/c1ccncc1:

1: F1-C2-C4-C5 122°; C4-C5-C6-C7 -180°; C6-C7-C8-C9 -179°; C8-C9-C10-C11 -176°, 0.000
2: F1-C2-C4-C5 119°; C4-C5-C6-C7 27°; C6-C7-C8-C9 -179°; C8-C9-C10-C11 2°, 0.128
3: F1-C2-C4-C5 121°; C4-C5-C6-C7 180°; C6-C7-C8-C9 27°; C8-C9-C10-C11 14°, 0.142
4: F1-C2-C4-C5 -123°; C4-C5-C6-C7 32°; C6-C7-C8-C9 31°; C8-C9-C10-C11 -171°, 0.269
5: F1-C2-C4-C5 125°; C4-C5-C6-C7 -17°; C6-C7-C8-C9 30°; C8-C9-C10-C11 14°, 0.288

FC(F)/C=C/C=C/C=C\c1ccncc1:

1: F1-C2-C4-C5 -121°; C4-C5-C6-C7 180°; C6-C7-C8-C9 -177°; C8-C9-C10-C11 42°, 0.000
2: F1-C2-C4-C5 127°; C4-C5-C6-C7 -180°; C6-C7-C8-C9 177°; C8-C9-C10-C11 141°, 0.026
3: F1-C2-C4-C5 122°; C4-C5-C6-C7 -26°; C6-C7-C8-C9 -176°; C8-C9-C10-C11 -141°, 0.130
4: F1-C2-C4-C5 -127°; C4-C5-C6-C7 25°; C6-C7-C8-C9 -176°; C8-C9-C10-C11 41°, 0.155
5: F1-C2-C4-C5 121°; C4-C5-C6-C7 -179°; C6-C7-C8-C9 -36°; C8-C9-C10-C11 139°, 0.170